# Acidities (calculated, gas phase, 298.15 K, ±0.6 kcal/mol)

## CC(=O)NCNS(=O)(=O)c1cccc(C2CC2)c1

ion formed	atom	deprotonation enthalpy (kcal/mol)
CC(=O)NC[N-]S(=O)(=O)c1cccc(C2CC2)c1	N	338.5
CC(=O)[N-]CNS(=O)(=O)c1cccc(C2CC2)c1	N	342.4
[CH2-]C(=O)NCNS(=O)(=O)c1cccc(C2CC2)c1	C	367.2

## CC(=O)NCNS(=O)(=O)c1cccc(C=O)c1

ion formed	atom	deprotonation enthalpy (kcal/mol)
CC(=O)NC[N-]S(=O)(=O)c1cccc(C=O)c1	N	331.4
CC(=O)[N-]CNS(=O)(=O)c1cccc(C=O)c1	N	337.7
[CH2-]C(=O)NCNS(=O)(=O)c1cccc(C=O)c1	C	353.7

## CC(=O)NCNS(=O)(=O)c1cccc(CN)c1

ion formed	atom	deprotonation enthalpy (kcal/mol)
CC(=O)NC[N-]S(=O)(=O)c1cccc(CN)c1	N	338.5
CC(=O)[N-]CNS(=O)(=O)c1cccc(CN)c1	N	341.1
[CH2-]C(=O)NCNS(=O)(=O)c1cccc(CN)c1	C	360.2
CC(=O)NCNS(=O)(=O)c1cccc(C[NH-])c1	N	371.9

## CC(=O)NCNS(=O)(=O)c1cccc(N(C)C)c1

ion formed	atom	deprotonation enthalpy (kcal/mol)
CC(=O)NC[N-]S(=O)(=O)c1cccc(N(C)C)c1	N	340.1
CC(=O)[N-]CNS(=O)(=O)c1cccc(N(C)C)c1	N	344.1
[CH2-]C(=O)NCNS(=O)(=O)c1cccc(N(C)C)c1	C	360.3